**Conformers of CC(C)c1c(/C=C/C(F)(F)F)oc2ccccc12, computed (gas phase, atoms numbered as in the SMILES, hydrogens last, ±0.004 eV)**

conformer	shape	relative energy (eV)
1	C1-C2-C4-C5 -118°; C4-C5-C6-C7 -180°; C6-C7-C8-F9 0°	0.000
2	C1-C2-C4-C5 -64°; C4-C5-C6-C7 -180°; C6-C7-C8-F9 1°	0.054
3	C1-C2-C4-C5 -124°; C4-C5-C6-C7 -30°; C6-C7-C8-F9 121°	0.137